Bonds broken and formed (computed, isolated molecules, 298.15 K, bond dissociation enthalpies in kcal/mol, from a machine-learned potential, ±0.5 kcal/mol)

CCP(C)(C)=O + S → CS + CP(C)(C)=O
Broken: C-C in CCP(C)(C)=O 89.7, S-H in S 90.9
Formed: C-S in CS 74.4, C-H in CP(C)(C)=O 103.0
ΔH = 180.6 - 177.4 = 3.2 kcal/mol

COCCP(C)(C)=O + CCl → CCOC + CP(C)(=O)CCl
Broken: C-C in COCCP(C)(C)=O 87.6, C-Cl in CCl 83.6
Formed: C-C in CCOC 87.2, C-Cl in CP(C)(=O)CCl 82.9
ΔH = 171.2 - 170.1 = 1.1 kcal/mol

CP(C)(=O)CCC#N + O → CP(C)(=O)CCO + C#N
Broken: C-C in CP(C)(=O)CCC#N 119.6, O-H in O 118.6
Formed: C-O in CP(C)(=O)CCO 96.7, C-H in C#N 126.3
ΔH = 238.2 - 223.0 = 15.2 kcal/mol